## Geometry (calculated, isolated molecules, Å, at the energy minimum)

20
C7H10O3
C 0.7187 0.3855 -0.4624
H 1.4899 -0.5775 -2.9188
C 1.0811 -0.5014 1.8605
C -1.1839 0.3475 1.2376
C 0.3104 0.4803 1.0022
C 0.5016 -0.9872 -1.0590
H -1.3820 0.2242 2.3061
O 0.2660 -1.9457 -0.3539
H 0.6301 -2.1421 -2.8514
C -1.9836 1.5202 0.7571
H -0.2616 -0.6125 -3.0066
H 0.1980 1.1377 -1.0557
H -1.5786 -0.5589 0.7705
O 0.6847 -0.9286 2.9152
H 1.7852 0.6091 -0.5740
O -1.5131 2.5117 0.2496
H -3.0751 1.4357 0.9005
H 2.0856 -0.7707 1.4857
C 0.6047 -1.0985 -2.5552
H 0.6216 1.4715 1.3518
SMILES: CC(=O)C[C@H](C=O)CC=O